Computed conformers of C=C[C@H]1NC(=O)[C@@H]1C#N (isolated molecules, atoms numbered as in the SMILES, hydrogens last, ±0.1 kcal/mol):

conformer: shape; ΔE (kcal/mol)
1: C1-C2-C3-N4 133°; 0.00
2: C1-C2-C3-N4 -2°; 0.22

15
C=C[C@H]1NC(=O)[C@@H]1C#N conformer 1, 0.00 kcal/mol
C -0.967 -0.540 -2.308
C 0.016 -0.302 -1.442
C -0.179 -0.332 0.032
N 0.831 -1.084 0.786
C 1.245 -0.054 1.578
O 2.026 0.044 2.477
C 0.302 0.929 0.822
C -0.702 1.602 1.621
N -1.525 2.112 2.253
H -1.965 -0.780 -1.968
H -0.801 -0.494 -3.374
H 1.017 -0.066 -1.789
H -1.201 -0.610 0.290
H 1.051 -2.066 0.814
H 0.852 1.640 0.209

15
C=C[C@H]1NC(=O)[C@@H]1C#N conformer 2, 0.22 kcal/mol
C -1.613 0.714 1.583
C -1.232 -0.354 0.887
C -0.416 -0.298 -0.361
N -0.071 1.033 -0.855
C 1.283 0.867 -0.829
O 2.210 1.543 -1.164
C 1.122 -0.543 -0.189
C 1.688 -1.648 -0.937
N 2.108 -2.535 -1.548
H -2.197 0.609 2.485
H -1.348 1.714 1.269
H -1.507 -1.349 1.216
H -0.835 -0.943 -1.134
H -0.631 1.756 -1.275
H 1.439 -0.567 0.851